Geometry, calculated (gas phase, Å, at the energy minimum)

C=C[C@H]1C[C@H](C(C)C)CC[C@@H]1OC(C)=O, C13H22O2:

37
C13H22O2
C 3.214 0.610 -0.029
C 2.399 0.537 -1.080
C 1.090 -0.201 -1.160
C 0.583 -0.771 0.165
C 0.049 0.279 1.145
C -0.496 -0.376 2.424
C -1.057 0.655 3.400
C 0.566 -1.208 3.138
C -1.009 1.132 0.443
C -0.481 1.746 -0.849
C 0.039 0.699 -1.810
O -1.103 -0.096 -2.208
C -0.994 -0.743 -3.382
C -2.229 -1.547 -3.663
O -0.027 -0.683 -4.097
H 2.979 0.143 0.917
H 4.153 1.140 -0.095
H 2.702 1.025 -2.002
H 1.253 -1.031 -1.856
H 1.381 -1.357 0.619
H -0.231 -1.469 -0.053
H 0.871 0.942 1.441
H -1.313 -1.045 2.126
H -0.292 1.392 3.655
H -1.917 1.186 2.998
H -1.371 0.170 4.325
H 1.437 -0.591 3.374
H 0.903 -2.055 2.545
H 0.175 -1.599 4.077
H -1.348 1.934 1.097
H -1.880 0.508 0.221
H -1.257 2.332 -1.343
H 0.346 2.424 -0.621
H 0.452 1.157 -2.708
H -2.177 -1.950 -4.668
H -2.296 -2.362 -2.943
H -3.115 -0.928 -3.544

Rotational constants (GHz): 0.879, 0.372, 0.318

C=C[C@H]1C[C@@H](C(C)C)CC[C@@H]1OC(C)=O, C13H22O2:

37
C13H22O2
C -3.367 0.700 -0.925
C -2.395 0.631 -0.016
C -1.029 0.080 -0.284
C 0.046 1.155 -0.084
C 1.463 0.643 -0.346
C 2.516 1.741 -0.130
C 3.934 1.230 -0.377
C 2.263 2.956 -1.020
C 1.724 -0.588 0.523
C 0.662 -1.664 0.327
C -0.718 -1.115 0.610
O -1.666 -2.167 0.344
C -2.699 -2.296 1.198
C -3.639 -3.363 0.722
O -2.842 -1.640 2.197
H -3.213 0.343 -1.935
H -4.335 1.115 -0.684
H -2.579 0.986 0.993
H -0.991 -0.268 -1.322
H -0.193 1.993 -0.737
H -0.012 1.529 0.946
H 1.522 0.334 -1.398
H 2.445 2.062 0.916
H 4.229 0.460 0.333
H 4.651 2.046 -0.295
H 4.018 0.814 -1.383
H 1.324 3.454 -0.790
H 2.240 2.657 -2.071
H 3.062 3.687 -0.902
H 1.741 -0.279 1.574
H 2.702 -1.014 0.304
H 0.688 -2.030 -0.703
H 0.853 -2.517 0.979
H -0.811 -0.826 1.658
H -4.405 -3.532 1.470
H -3.093 -4.281 0.519
H -4.098 -3.035 -0.210

Rotational constants (GHz): 1.203, 0.308, 0.264